Reaction energies (computed, gas phase, 298.15 K, machine-learned potential, ±2 kJ/mol)

| reaction | type | reaction enthalpy (kJ/mol) | Gibbs energy of reaction (kJ/mol) |
| --- | --- | --- | --- |
| N#CCC(O)CCN + O (water) = NCCC(O)CC(N)=O | addition of water to the C≡N bond | -80.0 | -31.1 |
| C=CCNC(=O)NCC=C + Br (hydrogen bromide) = C=CCNC(=O)NCC(C)Br | addition of hydrogen bromide to the C=C bond | -91.6 | -45.8 |
| [N-]=[N+]=CC=CC(N)=O + O (water) = [N-]=[N+]=CCC(O)C(N)=O | addition of water to the C=C bond | -12.6 | 35.2 |